# Proton affinities (computed, gas phase, 298.15 K, from a machine-learned potential, ±2 kJ/mol)

## CC(=O)OC(O)C(=O)OCCl

{"ion_formed": "CC(=[OH+])OC(O)C(=O)OCCl", "atom": "O", "proton_affinity_kj_per_mol": 827.4}
{"ion_formed": "CC(=O)OC(O)C(=[OH+])OCCl", "atom": "O", "proton_affinity_kj_per_mol": 825.3}
{"ion_formed": "CC(=O)[OH+]C(O)C(=O)OCCl", "atom": "O", "proton_affinity_kj_per_mol": 739.4}

## CC(=O)OC(O)C(=O)OCF

{"ion_formed": "CC(=[OH+])OC(O)C(=O)OCF", "atom": "O", "proton_affinity_kj_per_mol": 824.5}
{"ion_formed": "CC(=O)OC(O)C(=[OH+])OCF", "atom": "O", "proton_affinity_kj_per_mol": 822.6}
{"ion_formed": "CC(=O)[OH+]C(O)C(=O)OCF", "atom": "O", "proton_affinity_kj_per_mol": 737.7}

## CC(=O)OC(O)C(=O)OCN(C)C

{"ion_formed": "CC(=O)OC(O)C(=O)OC[NH+](C)C", "atom": "N", "proton_affinity_kj_per_mol": 952.8}

## CC(=O)OC(O)C(=O)OCO

{"ion_formed": "CC(=[OH+])OC(O)C(=O)OCO", "atom": "O", "proton_affinity_kj_per_mol": 838.3}
{"ion_formed": "CC(=O)OC(O)C(=[OH+])OCO", "atom": "O", "proton_affinity_kj_per_mol": 837.2}
{"ion_formed": "CC(=O)OC(O)C(=O)OC[OH2+]", "atom": "O", "proton_affinity_kj_per_mol": 797.2}
{"ion_formed": "CC(=O)[OH+]C(O)C(=O)OCO", "atom": "O", "proton_affinity_kj_per_mol": 739.3}

## CC(=O)OC(O)C(=O)OCS

{"ion_formed": "CC(=O)OC(O)C(=[OH+])OCS", "atom": "O", "proton_affinity_kj_per_mol": 841.0}
{"ion_formed": "CC(=[OH+])OC(O)C(=O)OCS", "atom": "O", "proton_affinity_kj_per_mol": 831.5}
{"ion_formed": "CC(=O)OC(O)C(=O)OC[SH2+]", "atom": "S", "proton_affinity_kj_per_mol": 794.2}
{"ion_formed": "CC(=O)[OH+]C(O)C(=O)OCS", "atom": "O", "proton_affinity_kj_per_mol": 747.1}

## CC(=O)OCOC(=O)C(O)C#N

{"ion_formed": "CC(=[OH+])OCOC(=O)C(O)C#N", "atom": "O", "proton_affinity_kj_per_mol": 806.5}
{"ion_formed": "CC(=O)OCOC(=O)C(O)C#[NH+]", "atom": "N", "proton_affinity_kj_per_mol": 778.9}
{"ion_formed": "CC(=O)OCOC(=O)C([OH2+])C#N", "atom": "O", "proton_affinity_kj_per_mol": 752.3}